Proton affinities (computed, gas phase, 298.15 K, ±2 kJ/mol):

**CP(C)(=O)CCS(C)(=O)=O**

{"ion_formed": "CP(C)(=[OH+])CCS(C)(=O)=O", "atom": "O", "proton_affinity_kj_per_mol": 951}

**CS(=O)(=O)c1ncc(Br)cn1**

{"ion_formed": "CS(=O)(=O)c1ncc(Br)c[nH+]1", "atom": "N", "proton_affinity_kj_per_mol": 863}
{"ion_formed": "CS(=O)(=[OH+])c1ncc(Br)cn1", "atom": "O", "proton_affinity_kj_per_mol": 828}

**COCCC(=O)OC(C)CC(F)F**

{"ion_formed": "COCCC(=[OH+])OC(C)CC(F)F", "atom": "O", "proton_affinity_kj_per_mol": 892}